**Computed bonds broken and formed (gas phase, 298.15 K, bond dissociation enthalpies in kcal/mol, machine-learned potential, ±0.5 kcal/mol)**

FC1OC1Br + hydrogen fluoride (F) → fluorine (FF) + bromooxirane (BrC1CO1)
Broken: F-C in FC1OC1Br 121.2, F-H in hydrogen fluoride (F) 136.3
Formed: F-F in fluorine (FF) 38.3, C-H in bromooxirane (BrC1CO1) 104.3
ΔH = 257.5 - 142.6 = 114.9 kcal/mol

[C-]#[N+]CS(C)(=O)=O + hydrogen chloride (Cl) → [C-]#[N+]C(Cl)S(C)(=O)=O + hydrogen ([H][H])
Broken: C-H in [C-]#[N+]CS(C)(=O)=O 95.8, Cl-H in hydrogen chloride (Cl) 103.0
Formed: C-Cl in [C-]#[N+]C(Cl)S(C)(=O)=O 72.6, H-H in hydrogen ([H][H]) 104.1
ΔH = 198.8 - 176.7 = 22.1 kcal/mol

CP(C)C(CO)C[SiH3] + ammonia (N) → hydroxylamine (NO) + CC(C[SiH3])P(C)C
Broken: O-C in CP(C)C(CO)C[SiH3] 92.5, N-H in ammonia (N) 107.2
Formed: O-N in hydroxylamine (NO) 63.6, C-H in CC(C[SiH3])P(C)C 99.3
ΔH = 199.7 - 162.9 = 36.8 kcal/mol